A distorted molecule: calculated positions (Å), relaxed positions (Å), forces (eV/Å, ±0.009) and work on the way back, half of force times distance (eV); atoms in the order of the SMILES, hydrogens last

COCCC(=O)OC(=O)Cc1ccco1:

27
positions, relaxed positions, forces, work
C 0.11 -3.39 -1.06 0.13 -3.40 -1.03 0.83 -0.31 2.81 0.05
O 0.46 -2.02 -0.85 0.45 -2.04 -0.85 -0.54 -1.01 0.52 0.01
C 0.54 -1.35 -2.05 0.57 -1.37 -2.08 2.47 -0.72 -1.44 0.07
C 0.81 0.09 -1.77 0.80 0.10 -1.79 -0.89 -0.22 -1.39 0.02
C -0.44 0.76 -1.31 -0.45 0.79 -1.32 1.07 2.67 0.09 0.03
O -1.53 0.34 -1.29 -1.55 0.32 -1.29 -1.53 -1.19 0.06 0.03
O -0.20 2.11 -1.01 -0.17 2.08 -0.97 0.61 -1.44 0.03 0.03
C -1.10 2.82 -0.21 -1.10 2.79 -0.21 0.94 -5.50 0.95 0.08
O -1.34 3.87 -0.54 -1.36 3.91 -0.51 -1.58 5.83 -1.09 0.12
C -1.62 2.08 1.02 -1.60 2.07 1.03 2.41 1.05 0.66 0.02
C -0.51 1.31 1.71 -0.54 1.31 1.72 -1.25 -0.31 -0.65 0.02
C -0.21 -0.02 1.75 -0.21 -0.01 1.76 0.85 0.81 0.87 0.01
C 1.00 -0.08 2.56 0.99 -0.10 2.54 -0.54 -1.15 -0.59 0.02
C 1.32 1.17 2.91 1.29 1.17 2.90 -1.46 0.09 -1.01 0.03
O 0.40 2.04 2.39 0.37 2.05 2.41 0.33 0.32 0.24 0.00
H -0.83 -3.50 -1.54 -0.84 -3.51 -1.54 -0.82 0.04 -0.48 0.00
H 0.04 -3.86 0.01 0.07 -3.86 -0.05 0.21 0.76 -2.07 0.07
H 0.89 -3.90 -1.64 0.89 -3.91 -1.62 0.00 -0.03 0.03 0.00
H 1.42 -1.78 -2.67 1.41 -1.77 -2.65 -1.00 0.59 0.81 0.02
H -0.32 -1.51 -2.68 -0.35 -1.50 -2.67 -0.83 0.11 -0.19 0.01
H 1.20 0.58 -2.68 1.14 0.62 -2.69 -0.34 0.09 0.20 0.01
H 1.55 0.20 -1.05 1.57 0.22 -1.03 1.10 0.12 1.21 0.02
H -2.03 2.84 1.67 -2.03 2.84 1.67 -0.03 0.09 0.17 0.00
H -2.39 1.43 0.73 -2.39 1.40 0.72 -1.22 -1.21 -0.55 0.02
H -0.75 -0.82 1.30 -0.74 -0.81 1.28 -0.02 -0.09 -0.11 0.00
H 1.55 -0.97 2.81 1.55 -0.98 2.79 0.02 0.01 0.03 0.00
H 2.08 1.61 3.45 2.09 1.60 3.49 1.19 0.61 0.88 0.02

Sum of the work: 0.71 eV. Energy above the relaxed shape: 0.67 eV